**Bonds broken and formed, calculated (isolated molecules, 298.15 K, bond dissociation enthalpies in kJ/mol, machine-learned potential, ±2 kJ/mol)**

C=CC(F)CC + bromine (BrBr) → C=CBr + CCC(F)Br; broken C-C in C=CC(F)CC 424.3, Br-Br in bromine (BrBr) 192.5; formed C-Br in C=CBr 333.9, C-Br in CCC(F)Br 296.5; ΔH 616.8 - 630.4 = -13.6 kJ/mol

CN(C)COCCO + hydrogen ([H][H]) → CCOCN(C)C + water (O); broken C-O in CN(C)COCCO 402.8, H-H in hydrogen ([H][H]) 435.4; formed C-H in CCOCN(C)C 429.0, O-H in water (O) 496.4; ΔH 838.2 - 925.4 = -87.2 kJ/mol

O=C(CS)OCC1CC1 + hydrogen peroxide (OO) → O=C(O)CS + OOCC1CC1; broken C-O in O=C(CS)OCC1CC1 414.4, O-O in hydrogen peroxide (OO) 209.5; formed C-O in O=C(O)CS 452.1, O-O in OOCC1CC1 183.0; ΔH 623.9 - 635.1 = -11.2 kJ/mol

O=C(NCF)NCF + hydrogen sulfide (S) → FCS + NC(=O)NCF; broken C-N in O=C(NCF)NCF 409.7, S-H in hydrogen sulfide (S) 380.5; formed C-S in FCS 317.3, N-H in NC(=O)NCF 456.9; ΔH 790.2 - 774.2 = 16.0 kJ/mol

COCC1CN1CC#N + methane (C) → ethane (CC) + N#CCN1CC1CO; broken C-O in COCC1CN1CC#N 352.5, C-H in methane (C) 438.0; formed C-C in ethane (CC) 376.5, O-H in N#CCN1CC1CO 448.8; ΔH 790.5 - 825.3 = -34.8 kJ/mol